# Computed tautomers (gas phase, 298.15 K, ±0.4 kcal/mol)

tautomer A: tautomer B, ΔH (A to B) (kcal/mol), ΔG (A to B) (kcal/mol)
- NC(=O)CCC[N+](=O)[O-]: NC(O)=CCC[N+](=O)[O-], 21.3, 21.8
- NC(=O)CCC[N+](=O)[O-]: N=C(O)CCC=[N+]([O-])O, 24.2, 23.9
- NC(=O)CCC[N+](=O)[O-]: NC(O)=CCC=[N+]([O-])O, 31.0, 31.4
- NC(=O)CCC[N+](=O)[O-]: N=C(O)CCC[N+](=O)[O-], 12.5, 12.6
- NC(=O)CCCc1ccc(N)cc1: N=C(O)CCCc1ccc(N)cc1, 11.3, 12.1
- NC(=O)CCCc1ccc(N)cc1: NC(O)=CCCc1ccc(N)cc1, 22.2, 23.0
- NCCCC(=O)O: NCCC=C(O)O, 20.1, 20.5
- NCCCC=O: NCCC=CO, 4.6, 5.4
- NCCCCC(N)=O: NCCCC=C(N)O, 19.8, 20.1
- NCCCCC(N)=O: N=C(O)CCCCN, 11.9, 12.4
- Nc1ccc(CCCC=O)cc1: Nc1ccc(CCC=CO)cc1, 7.2, 7.7
- O=C(CCCC1CC1)OO: OOC(O)=CCCC1CC1, 26.3, 25.8
- O=C(CCCF)OO: OOC(O)=CCCF, 25.1, 25.1
- O=C(O)CCCC(=O)OO: OOC(O)=CCC=C(O)O, 49.6, 49.4
- O=C(O)CCCC(=O)OO: O=C(O)CCC=C(O)OO, 23.7, 24.8
- O=C(O)CCCC(=O)OO: O=C(CCC=C(O)O)OO, 23.9, 24.6
- O=C(O)CCCCC1CC1: OC(O)=CCCCC1CC1, 26.1, 25.7
- O=C(O)CCCCCCO: OCCCCCC=C(O)O, 25.8, 24.0
- O=C(O)CCCCCl: OC(O)=CCCCCl, 25.9, 25.2